**Electron affinities of radicals, computed (gas phase, 298.15 K, machine-learned potential, ±0.5 kcal/mol)**

radical: anion | electron affinity (kcal/mol)
- [O]Cc1cscn1: [O-]Cc1cscn1 | 50.9
- [O]Cc1nc(Br)cs1: [O-]Cc1nc(Br)cs1 | 64.5
- [O]Cc1nc(O)cs1: [O-]Cc1nc(O)cs1 | 59.5
- [O]c1csc(CO)n1: [O-]c1csc(CO)n1 | 55.6
- [O]Cc1nc(S)cs1: [O-]Cc1nc(S)cs1 | 61.5
- OCc1nc([S])cs1: OCc1nc([S-])cs1 | 59.5